Conformers, calculated (isolated molecules, atoms numbered as in the SMILES, hydrogens last, machine-learned potential, ±0.4 kJ/mol)

C[P@@](c1cnco1)[C@@H](/C=N\O)O[C@H]1CN1:

conformer: shape | ΔE (kJ/mol)
1: C1-P2-C3-C4 -151°; C1-P2-C8-C9 -50°; P2-C8-C9-N10 -96°; C9-N10-O11-H23 -178°; P2-C8-O12-C13 160° | 0.0
2: C1-P2-C3-C4 -151°; C1-P2-C8-C9 -173°; P2-C8-C9-N10 -86°; C9-N10-O11-H23 -179°; P2-C8-O12-C13 158° | 5.2
3: C1-P2-C3-C4 -152°; C1-P2-C8-C9 -173°; P2-C8-C9-N10 93°; C9-N10-O11-H23 -176°; P2-C8-O12-C13 175° | 6.7
4: C1-P2-C3-C4 -147°; C1-P2-C8-C9 -171°; P2-C8-C9-N10 -89°; C9-N10-O11-H23 -179°; P2-C8-O12-C13 164° | 7.2
5: C1-P2-C3-C4 115°; C1-P2-C8-C9 69°; P2-C8-C9-N10 -100°; C9-N10-O11-H23 -175°; P2-C8-O12-C13 -37° | 9.6

C[P@@](c1cnn[nH]1)[C@@H](Br)C#N:

1: C1-P2-C3-C4 -130°; C1-P2-C8-Br9 -171° | 0.0
2: C1-P2-C3-C4 26°; C1-P2-C8-Br9 -170° | 3.8
3: C1-P2-C3-C4 -11°; C1-P2-C8-Br9 74° | 4.3
4: C1-P2-C3-C4 -133°; C1-P2-C8-Br9 -50° | 5.1
5: C1-P2-C3-C4 23°; C1-P2-C8-Br9 -52° | 7.5

C[P@@](c1cnn[nH]1)[C@H](Br)C#N:

1: C1-P2-C3-C4 -132°; C1-P2-C8-Br9 74° | 0.0
2: C1-P2-C3-C4 -13°; C1-P2-C8-Br9 -47° | 5.4
3: C1-P2-C3-C4 38°; C1-P2-C8-Br9 77° | 6.1
4: C1-P2-C3-C4 7°; C1-P2-C8-Br9 -173° | 9.6

C[P@@](c1cnncc1Cl)[C@@H](CC(=O)[C@@H]1CC[C@@H]1S)NO:

1: C1-P2-C3-C4 14°; C1-P2-C10-C11 69°; P2-C10-C11-C12 -175°; C10-C11-C12-O13 84°; C11-C12-C14-C15 -130° | 0.0
2: C1-P2-C3-C4 5°; C1-P2-C10-C11 169°; P2-C10-C11-C12 -153°; C10-C11-C12-O13 31°; C11-C12-C14-C15 -168° | 1.1
3: C1-P2-C3-C4 -133°; C1-P2-C10-C11 65°; P2-C10-C11-C12 -177°; C10-C11-C12-O13 60°; C11-C12-C14-C15 -154° | 13.1
4: C1-P2-C3-C4 -6°; C1-P2-C10-C11 -29°; P2-C10-C11-C12 -63°; C10-C11-C12-O13 105°; C11-C12-C14-C15 3° | 13.1
5: C1-P2-C3-C4 28°; C1-P2-C10-C11 -159°; P2-C10-C11-C12 -162°; C10-C11-C12-O13 -73°; C11-C12-C14-C15 175°; hydrogen bond N19-H···O13 2.16 Å | 13.8

C[P@@](c1cnncc1Cl)[C@@H](CC(=O)[C@@H]1CC[C@H]1S)NO:

1: C1-P2-C3-C4 2°; C1-P2-C10-C11 -53°; P2-C10-C11-C12 -93°; C10-C11-C12-O13 -33°; C11-C12-C14-C15 134° | 0.0
2: C1-P2-C3-C4 -1°; C1-P2-C10-C11 -42°; P2-C10-C11-C12 -81°; C10-C11-C12-O13 -40°; C11-C12-C14-C15 -174° | 8.0
3: C1-P2-C3-C4 -5°; C1-P2-C10-C11 -35°; P2-C10-C11-C12 -170°; C10-C11-C12-O13 85°; C11-C12-C14-C15 -115° | 11.4
4: C1-P2-C3-C4 -6°; C1-P2-C10-C11 -45°; P2-C10-C11-C12 -157°; C10-C11-C12-O13 57°; C11-C12-C14-C15 -105° | 14.2
5: C1-P2-C3-C4 -133°; C1-P2-C10-C11 65°; P2-C10-C11-C12 -177°; C10-C11-C12-O13 7°; C11-C12-C14-C15 88°; hydrogen bond N19-H···O13 2.29 Å | 18.7